Reaction enthalpies from bond strengths (computed, isolated molecules, 298.15 K, bond dissociation enthalpies in kJ/mol, from a machine-learned potential, ±1.7 kJ/mol)

chlorooxirane, ClC1CO1 + methane, C → CC1(Cl)CO1 + hydrogen, [H][H]
Broken: C-H in chlorooxirane, ClC1CO1 428.6, C-H in methane, C 438.0
Formed: C-C in CC1(Cl)CO1 404.3, H-H in hydrogen, [H][H] 435.4
ΔH = 866.6 - 839.7 = 26.9 kJ/mol